**Computed conformers (gas phase, atoms numbered as in the SMILES, hydrogens last, machine-learned potential, ±0.4 kJ/mol)**

C/N=C(\Cl)Cc1cccs1:

conformer	shape	relative energy (kJ/mol)
1	N2-C3-C5-C6 -113°; C3-C5-C6-C7 -114°	0.0
2	N2-C3-C5-C6 110°; C3-C5-C6-C7 -74°	1.7
3	N2-C3-C5-C6 100°; C3-C5-C6-C7 30°	7.9

C/N=C(/F)CB(O)O:

conformer	shape	relative energy (kJ/mol)
1	N2-C3-C5-B6 -85°; C3-C5-B6-O7 10°; C5-B6-O7-H14 -3°; C5-B6-O8-H15 -179°	0.0
2	N2-C3-C5-B6 -92°; C3-C5-B6-O7 25°; C5-B6-O7-H14 179°; C5-B6-O8-H15 4°	6.5
3	N2-C3-C5-B6 -84°; C3-C5-B6-O7 8°; C5-B6-O7-H14 -3°; C5-B6-O8-H15 2°	10.7

C/N=C(\F)CB(O)O:

conformer	shape	relative energy (kJ/mol)
1	N2-C3-C5-B6 1°; C3-C5-B6-O7 -1°; C5-B6-O7-H14 0°; C5-B6-O8-H15 180°; hydrogen bond O7-H···N2 1.89 Å	0.0
2	N2-C3-C5-B6 1°; C3-C5-B6-O7 0°; C5-B6-O7-H14 0°; C5-B6-O8-H15 0°; hydrogen bond O7-H···N2 1.89 Å	13.1